**Geometry and vibrations (calculated, isolated molecules, Å, at the energy minimum)**

**C#C[C@@H]1CN[C@@H]2O[C@H](S(C)(=O)=O)[C@H]3SCC[C@@]123, C11H15NO3S2**

Frequencies (harmonic, cm-1): 43, 49, 70, 94, 128, 131, 176, 186, 195, 210, 226, 261, 292, 305, 337, 373, 381, 428, 464, 481, 502, 514, 531, 556, 586, 641, 654, 660, 705, 715, 741, 765, 801, 837, 881, 890, 921, 956, 972, 981, 992, 1010, 1024, 1032, 1067, 1071, 1094, 1115, 1120, 1147, 1178, 1187, 1205, 1209, 1221, 1239, 1271, 1278, 1317, 1325, 1330, 1342, 1347, 1353, 1364, 1374, 1397, 1399, 1453, 1459, 1466, 1484, 1496, 1544, 2176, 3038, 3043, 3051, 3063, 3069, 3074, 3076, 3084, 3091, 3107, 3135, 3170, 3180, 3460, 3578
Zero-point energy: 160.0 kcal/mol
Entropy at 298.15 K (vibrations below 60 cm^-1 counted as 60): 529.5 J/(mol K)
Rotational constants (GHz): 0.609, 0.359, 0.318

32
C#C[C@@H]1CN[C@@H]2O[C@H](S(C)(=O)=O)[C@H]3SCC[C@@]123
C -2.6685 -2.7026 0.2502
C -2.2656 -1.6240 0.6070
C -1.7670 -0.3129 1.0015
C -2.1334 0.8040 0.0210
N -1.2375 1.8768 0.4470
C -0.0020 1.3259 0.9467
O 1.1480 1.4975 0.1012
C 1.3647 0.3583 -0.6885
S 1.0264 0.7327 -2.4237
C 2.1792 2.0233 -2.7663
O -0.2974 1.2800 -2.5375
O 1.3862 -0.4351 -3.1754
C 0.4502 -0.7660 -0.1918
S 1.3568 -2.2717 0.2803
C 0.6876 -2.2813 1.9670
C 0.4313 -0.8200 2.2923
C -0.2325 -0.1861 1.0737
H -3.0214 -3.6533 -0.0646
H -2.1683 -0.0552 1.9846
H -1.9668 0.4793 -1.0085
H -3.1736 1.1050 0.1278
H -1.0812 2.5793 -0.2607
H 0.2896 1.8118 1.8772
H 2.4200 0.0827 -0.6533
H 3.1880 1.6334 -2.6651
H 1.9885 2.3283 -3.7924
H 1.9952 2.8428 -2.0778
H -0.2902 -1.0288 -0.9471
H 1.4269 -2.7341 2.6238
H -0.2290 -2.8663 1.9955
H 1.3859 -0.3220 2.4739
H -0.1899 -0.7017 3.1818

**C#C[C@@H]1CN[C@@H]2OCC[C@@]2(NN)C[C@]1(OCC)C(F)F, C13H21F2N3O2**

Frequencies (harmonic, cm-1): 60, 63, 81, 88, 93, 108, 124, 136, 146, 150, 174, 188, 227, 242, 248, 253, 270, 283, 285, 306, 321, 342, 368, 385, 413, 462, 479, 514, 534, 572, 574, 634, 644, 655, 660, 694, 721, 744, 758, 791, 817, 828, 837, 871, 934, 954, 961, 993, 1006, 1018, 1028, 1033, 1069, 1090, 1109, 1117, 1119, 1133, 1144, 1146, 1155, 1164, 1177, 1189, 1202, 1211, 1216, 1242, 1256, 1283, 1308, 1316, 1321, 1335, 1341, 1350, 1364, 1378, 1384, 1398, 1402, 1406, 1433, 1438, 1458, 1480, 1488, 1490, 1502, 1507, 1509, 1528, 1529, 1539, 1675, 2175, 2898, 2998, 3009, 3036, 3047, 3049, 3050, 3052, 3064, 3090, 3092, 3107, 3129, 3134, 3140, 3177, 3463, 3480, 3521, 3548, 3579
Zero-point energy: 217.0 kcal/mol
Entropy at 298.15 K (vibrations below 60 cm^-1 counted as 60): 600.4 J/(mol K)
Rotational constants (GHz): 0.537, 0.270, 0.249

41
C#C[C@@H]1CN[C@@H]2OCC[C@@]2(NN)C[C@]1(OCC)C(F)F
C -2.8079 -2.7101 -1.6167
C -1.9453 -1.9133 -1.3472
C -0.8889 -0.9304 -1.1002
C 0.2870 -1.2906 -2.0359
N 1.5212 -0.5449 -1.7856
C 1.3275 0.8336 -1.4274
O 2.4624 1.5660 -1.8447
C 2.5345 2.7551 -1.0388
C 1.4914 2.5921 0.0748
C 1.2547 1.0775 0.0823
N 2.3539 0.3435 0.7113
N 2.6232 0.8280 2.0253
C -0.0569 0.6528 0.7211
C -0.5644 -0.7702 0.4214
O -1.7079 -1.0359 1.2082
C -2.8185 -0.1632 1.0790
C -3.9907 -0.8502 1.7365
C 0.4342 -1.8424 0.8607
F 0.6917 -1.7207 2.1892
F -0.1064 -3.0755 0.6727
H -3.5625 -3.4255 -1.8302
H -1.2849 0.0354 -1.4233
H -0.0883 -1.1399 -3.0540
H 0.5032 -2.3523 -1.9232
H 2.1175 -0.5820 -2.6010
H 0.4270 1.2679 -1.8964
H 2.3409 3.6254 -1.6651
H 3.5512 2.8272 -0.6528
H 0.5704 3.1166 -0.1803
H 1.8320 2.9518 1.0423
H 3.1731 0.3723 0.1181
H 3.4551 1.4050 2.0420
H 2.7851 0.0242 2.6155
H -0.8382 1.3448 0.4003
H 0.0439 0.7487 1.8027
H -3.0408 0.0311 0.0258
H -2.6123 0.7925 1.5688
H -4.8700 -0.2078 1.7072
H -3.7565 -1.0762 2.7747
H -4.2131 -1.7816 1.2206
H 1.3725 -1.7785 0.3224

**C#C[C@@H]1CN[C@@H]2OCC[C@]2(NN)C[C@@]1(OCC)C(F)F, C13H21F2N3O2**

Frequencies (harmonic, cm-1): 33, 55, 61, 68, 102, 108, 122, 132, 137, 153, 184, 203, 232, 238, 254, 260, 278, 302, 322, 331, 342, 349, 370, 394, 430, 447, 510, 538, 552, 568, 581, 617, 636, 643, 658, 680, 704, 724, 799, 819, 828, 829, 858, 901, 940, 950, 962, 973, 996, 1008, 1033, 1043, 1057, 1086, 1100, 1111, 1118, 1127, 1141, 1148, 1166, 1181, 1184, 1195, 1210, 1231, 1250, 1261, 1270, 1276, 1312, 1317, 1318, 1345, 1356, 1360, 1365, 1383, 1390, 1402, 1404, 1406, 1424, 1436, 1449, 1490, 1492, 1493, 1495, 1498, 1508, 1519, 1526, 1533, 1674, 2163, 2995, 3008, 3022, 3046, 3047, 3050, 3062, 3087, 3102, 3106, 3110, 3113, 3126, 3129, 3134, 3168, 3433, 3459, 3467, 3566, 3585
Zero-point energy: 217.6 kcal/mol
Entropy at 298.15 K (vibrations below 60 cm^-1 counted as 60): 600.1 J/(mol K)
Rotational constants (GHz): 0.451, 0.309, 0.276

41
C#C[C@@H]1CN[C@@H]2OCC[C@]2(NN)C[C@@]1(OCC)C(F)F
C 1.5503 3.6810 1.7245
C 1.4611 2.5513 1.3116
C 1.4162 1.1750 0.8047
C 1.7521 1.1574 -0.6879
N 2.1122 -0.1799 -1.1466
C 1.0491 -1.0359 -1.5802
O 0.1234 -0.3677 -2.4240
C -1.0144 -1.2193 -2.4840
C -1.2037 -1.7596 -1.0680
C 0.2113 -1.7218 -0.4702
N 0.7382 -3.0973 -0.4038
N 0.0604 -3.8751 0.5854
C 0.2791 -1.0894 0.9319
C 0.0913 0.4253 1.1083
O -0.9757 0.8007 0.2677
C -1.4506 2.1431 0.2793
C -2.5233 2.2172 -0.7803
C -0.2854 0.6885 2.5716
F 0.6781 0.1746 3.3856
F -1.4498 0.0707 2.8839
H 1.6231 4.6748 2.0915
H 2.2037 0.6253 1.3242
H 0.9211 1.5771 -1.2580
H 2.6208 1.7964 -0.8343
H 2.7810 -0.0980 -1.8974
H 1.5179 -1.8481 -2.1491
H -1.8525 -0.6274 -2.8435
H -0.8239 -2.0327 -3.1916
H -1.8753 -1.1247 -0.5022
H -1.5820 -2.7786 -1.0568
H 1.7300 -3.0376 -0.1862
H 0.4875 -3.7777 1.4999
H 0.1388 -4.8424 0.3079
H 1.2429 -1.3469 1.3752
H -0.4908 -1.5886 1.5204
H -0.6436 2.8415 0.0588
H -1.8619 2.3970 1.2603
H -2.9389 3.2228 -0.8255
H -2.1028 1.9664 -1.7527
H -3.3268 1.5176 -0.5576
H -0.3885 1.7450 2.8073

**C#C[C@@H]1CN[C@@H]2OCC[C@@H]2[C@H]1Cl, C9H12ClNO**

Frequencies (harmonic, cm-1): 60, 100, 114, 121, 197, 219, 248, 314, 343, 365, 431, 465, 506, 524, 612, 653, 657, 688, 699, 761, 840, 846, 890, 930, 953, 961, 995, 1014, 1041, 1072, 1084, 1093, 1138, 1167, 1210, 1214, 1226, 1236, 1255, 1275, 1298, 1309, 1329, 1350, 1357, 1375, 1390, 1411, 1447, 1500, 1507, 1515, 1543, 2178, 3009, 3024, 3042, 3055, 3067, 3085, 3086, 3103, 3111, 3129, 3462, 3565
Zero-point energy: 125.5 kcal/mol
Entropy at 298.15 K (vibrations below 60 cm^-1 counted as 60): 430.7 J/(mol K)
Rotational constants (GHz): 1.172, 0.731, 0.529

24
C#C[C@@H]1CN[C@@H]2OCC[C@@H]2[C@H]1Cl
C 0.1558 -2.7420 2.8968
C 0.4553 -2.0739 1.9398
C 0.8160 -1.2114 0.8180
C 1.2847 0.1534 1.3318
N 1.7117 0.9562 0.1982
C 0.6882 1.2208 -0.7539
O -0.3787 2.0176 -0.2131
C -1.5892 1.7175 -0.9128
C -1.2621 0.5789 -1.8891
C -0.0118 -0.0336 -1.2695
C -0.3623 -0.9765 -0.1233
Cl -0.9488 -2.5256 -0.8067
H -0.1100 -3.3460 3.7284
H 1.6307 -1.6667 0.2502
H 2.1329 0.0108 1.9978
H 0.4723 0.6128 1.9053
H 2.1467 1.8160 0.4988
H 1.1416 1.7593 -1.5914
H -1.9460 2.6096 -1.4268
H -2.3396 1.4217 -0.1781
H -2.0764 -0.1349 -1.9920
H -1.0292 0.9762 -2.8762
H 0.6140 -0.5594 -1.9886
H -1.1958 -0.5808 0.4565

**C#C[C@@H]1CN[C@@H]2OCC[C@H]2[C@@H]1Cl, C9H12ClNO**

Frequencies (harmonic, cm-1): 75, 95, 124, 126, 177, 198, 269, 327, 336, 361, 384, 480, 538, 559, 614, 651, 659, 669, 711, 799, 830, 852, 872, 909, 940, 948, 988, 1021, 1046, 1102, 1119, 1144, 1148, 1160, 1203, 1209, 1229, 1244, 1261, 1270, 1289, 1305, 1339, 1364, 1369, 1373, 1399, 1413, 1426, 1484, 1494, 1505, 1537, 2172, 2931, 3042, 3044, 3055, 3058, 3061, 3078, 3101, 3121, 3132, 3461, 3495
Zero-point energy: 125.4 kcal/mol
Entropy at 298.15 K (vibrations below 60 cm^-1 counted as 60): 429.2 J/(mol K)
Rotational constants (GHz): 1.089, 0.751, 0.549

24
C#C[C@@H]1CN[C@@H]2OCC[C@H]2[C@@H]1Cl
C -1.6202 1.9842 2.2119
C -0.6181 1.8488 1.5556
C 0.5497 1.6884 0.6897
C 0.1485 1.9698 -0.7861
N -0.7420 0.9770 -1.3758
C -0.1294 -0.3128 -1.2167
O -0.9341 -1.3552 -1.7067
C -0.5261 -2.5651 -1.0401
C 0.5023 -2.1715 0.0378
C 0.1574 -0.7080 0.2280
C 1.1493 0.2744 0.7900
Cl 1.6159 -0.1214 2.4712
H -2.4865 2.1045 2.8137
H 1.3100 2.4129 0.9882
H -0.3226 2.9484 -0.8413
H 1.0594 2.0025 -1.3882
H -1.6357 0.9824 -0.8944
H 0.8242 -0.2749 -1.7689
H -0.1126 -3.2543 -1.7751
H -1.4160 -3.0135 -0.6002
H 0.4073 -2.7679 0.9413
H 1.5213 -2.2768 -0.3386
H -0.7794 -0.6196 0.7857
H 2.0776 0.2479 0.2189

**C#C[C@@H]1CN[C@H]2OCC[C@@H]2[C@@H]1Cl, C9H12ClNO**

Frequencies (harmonic, cm-1): 54, 87, 114, 135, 175, 211, 259, 314, 336, 380, 423, 459, 538, 570, 594, 650, 660, 676, 692, 723, 824, 838, 885, 935, 952, 1009, 1012, 1027, 1058, 1090, 1108, 1127, 1144, 1170, 1190, 1217, 1236, 1253, 1260, 1286, 1300, 1310, 1319, 1350, 1373, 1376, 1387, 1418, 1447, 1476, 1508, 1510, 1535, 2179, 2912, 2992, 3033, 3041, 3049, 3078, 3105, 3107, 3114, 3134, 3464, 3522
Zero-point energy: 125.4 kcal/mol
Entropy at 298.15 K (vibrations below 60 cm^-1 counted as 60): 431.2 J/(mol K)
Rotational constants (GHz): 1.537, 0.623, 0.505

24
C#C[C@@H]1CN[C@H]2OCC[C@@H]2[C@@H]1Cl
C -1.3128 -3.1316 2.4947
C -1.0101 -2.0807 1.9893
C -0.6555 -0.8057 1.3737
C -1.8262 -0.2405 0.5566
N -1.4792 1.0835 0.0316
C -0.3550 0.9350 -0.8558
O 0.0524 2.1628 -1.4052
C 1.4146 1.9800 -1.8270
C 1.9623 0.7329 -1.0930
C 0.8597 0.4693 -0.0802
C 0.6394 -0.8925 0.5420
Cl 0.5165 -2.1763 -0.7067
H -1.5725 -4.0599 2.9391
H -0.4415 -0.0852 2.1688
H -2.0754 -0.9618 -0.2319
H -2.6902 -0.1437 1.2097
H -2.2685 1.4632 -0.4767
H -0.5698 0.2227 -1.6720
H 1.9532 2.8885 -1.5672
H 1.4459 1.8506 -2.9095
H 2.9292 0.9192 -0.6318
H 2.0607 -0.1088 -1.7762
H 0.9556 1.1756 0.7501
H 1.4672 -1.1967 1.1776